# Conformers, computed (isolated molecules, atoms numbered as in the SMILES, hydrogens last, machine-learned potential, ±0.004 eV)

## CC(=O)CC1=C[C@H](C(=O)O)C1

conformer	shape	relative energy (eV)
1	C1-C2-C4-C5 -61°; C2-C4-C5-C6 118°; C6-C7-C8-O9 -56°; C7-C8-O10-H19 -179°	0.000
2	C1-C2-C4-C5 -175°; C2-C4-C5-C6 -117°; C6-C7-C8-O9 -91°; C7-C8-O10-H19 -177°	0.014
3	C1-C2-C4-C5 89°; C2-C4-C5-C6 -112°; C6-C7-C8-O9 -92°; C7-C8-O10-H19 -178°	0.025
4	C1-C2-C4-C5 46°; C2-C4-C5-C6 93°; C6-C7-C8-O9 -79°; C7-C8-O10-H19 -177°	0.025
5	C1-C2-C4-C5 172°; C2-C4-C5-C6 96°; C6-C7-C8-O9 133°; C7-C8-O10-H19 0°; hydrogen bond O10-H···O3 2.04 Å	0.027

## CC(=O)CC1=C[C@H](C2CC2)C1

conformer	shape	relative energy (eV)
1	C1-C2-C4-C5 -62°; C2-C4-C5-C6 122°; C6-C7-C8-C9 -29°	0.000
2	C1-C2-C4-C5 -67°; C2-C4-C5-C6 116°; C6-C7-C8-C9 95°	0.005
3	C1-C2-C4-C5 71°; C2-C4-C5-C6 -114°; C6-C7-C8-C9 41°	0.007
4	C1-C2-C4-C5 175°; C2-C4-C5-C6 112°; C6-C7-C8-C9 36°	0.012
5	C1-C2-C4-C5 171°; C2-C4-C5-C6 116°; C6-C7-C8-C9 95°	0.016

## CC(=O)CC1=C[C@H](CC(=O)O)C1

conformer	shape	relative energy (eV)
1	C1-C2-C4-C5 -85°; C2-C4-C5-C6 116°; C6-C7-C8-C9 70°; C7-C8-C9-O10 1°; C8-C9-O11-H22 -180°	0.000
2	C1-C2-C4-C5 80°; C2-C4-C5-C6 -116°; C6-C7-C8-C9 69°; C7-C8-C9-O10 0°; C8-C9-O11-H22 180°	0.000
3	C1-C2-C4-C5 -177°; C2-C4-C5-C6 118°; C6-C7-C8-C9 70°; C7-C8-C9-O10 0°; C8-C9-O11-H22 180°	0.001
4	C1-C2-C4-C5 -179°; C2-C4-C5-C6 116°; C6-C7-C8-C9 -171°; C7-C8-C9-O10 -3°; C8-C9-O11-H22 -180°	0.010
5	C1-C2-C4-C5 178°; C2-C4-C5-C6 -116°; C6-C7-C8-C9 -170°; C7-C8-C9-O10 -4°; C8-C9-O11-H22 180°	0.031

## CC(=O)CC1=C[C@H](N(C)C)C1

conformer	shape	relative energy (eV)
1	C1-C2-C4-C5 -59°; C2-C4-C5-C6 120°; C6-C7-N8-C9 66°	0.000
2	C1-C2-C4-C5 72°; C2-C4-C5-C6 -115°; C6-C7-N8-C9 66°	0.014
3	C1-C2-C4-C5 -75°; C2-C4-C5-C6 118°; C6-C7-N8-C9 -50°	0.023
4	C1-C2-C4-C5 178°; C2-C4-C5-C6 -119°; C6-C7-N8-C9 66°	0.023

## CC(=O)CC1=C[C@H](N)C1

conformer	shape	relative energy (eV)
1	C1-C2-C4-C5 -79°; C2-C4-C5-C6 118°; C6-C7-N8-H17 -55°	0.000
2	C1-C2-C4-C5 -178°; C2-C4-C5-C6 118°; C6-C7-N8-H17 -54°	0.003
3	C1-C2-C4-C5 67°; C2-C4-C5-C6 -118°; C6-C7-N8-H17 -41°	0.021
4	C1-C2-C4-C5 -69°; C2-C4-C5-C6 123°; C6-C7-N8-H17 -42°	0.022
5	C1-C2-C4-C5 179°; C2-C4-C5-C6 -116°; C6-C7-N8-H17 -42°	0.028

## CC(=O)CC1=C[C@H](c2ccc(C#N)cc2)C1

conformer	shape	relative energy (eV)
1	C1-C2-C4-C5 169°; C2-C4-C5-C6 109°; C6-C7-C8-C9 131°	0.000
2	C1-C2-C4-C5 176°; C2-C4-C5-C6 -117°; C6-C7-C8-C9 -36°	0.047
3	C1-C2-C4-C5 -86°; C2-C4-C5-C6 114°; C6-C7-C8-C9 138°	0.048
4	C1-C2-C4-C5 87°; C2-C4-C5-C6 -115°; C6-C7-C8-C9 144°	0.051